Enthalpies of homolysis (calculated, isolated molecules, 298.15 K, from a machine-learned potential, ±1.9 kJ/mol):

C=C(C)CC=CCCl

bond: radicals formed; enthalpy of homolysis (kJ/mol)
C-H: [CH]=C(C)CC=CCCl + [H]; 469
C-H: C=C(C)C[C]=CCCl + [H]; 456
C-H: C=C(C)CC=[C]CCl + [H]; 456
C-C: C=[C]CC=CCCl + [CH3]; 419
C-C: [CH]=CCC(=C)C + [CH2]Cl; 418
C-C: [CH2]C(=C)C + [CH]=CCCl; 372
C-H: [CH2]C(=C)CC=CCCl + [H]; 372
C-H: C=C(C)CC=C[CH]Cl + [H]; 353
C-C: C=[C]C + [CH2]C=CCCl; 351
C-H: C=C(C)[CH]C=CCCl + [H]; 321
C-Cl: [CH2]C=CCC(=C)C + [Cl]; 293

C=CC=CCBr

C-C: [CH]=C + [CH]=CCBr; 489
C-H: [CH]=CC=CCBr + [H]; 468
C-H: C=CC=[C]CBr + [H]; 453
C-H: C=C[C]=CCBr + [H]; 430
C-C: [CH]=CC=C + [CH2]Br; 427
C-H: C=[C]C=CCBr + [H]; 418
C-H: C=CC=C[CH]Br + [H]; 338
C-Br: [CH2]C=CC=C + [Br]; 214

C=CC=CCC(C)(C)C

C-C: [CH]=C + [CH]=CCC(C)(C)C; 487
C-H: [CH]=CC=CCC(C)(C)C + [H]; 468
C-H: C=CC=[C]CC(C)(C)C + [H]; 453
C-C: [CH]=CC=C + [CH2]C(C)(C)C; 428
C-H: C=C[C]=CCC(C)(C)C + [H]; 428
C-H: [CH2]C(C)(C)CC=CC=C + [H]; 427
C-H: C=[C]C=CCC(C)(C)C + [H]; 422
C-C: C=CC=CC[C](C)C + [CH3]; 366
C-H: C=CC=C[CH]C(C)(C)C + [H]; 335
C-C: [CH2]C=CC=C + C[C](C)C; 281

C=CC=CCC(N)=O

C-C: [CH]=C + [CH]=CCC(N)=O; 485
N-H: C=CC=CCC([NH])=O + [H]; 469
C-H: [CH]=CC=CCC(N)=O + [H]; 468
C-H: C=CC=[C]CC(N)=O + [H]; 456
C-H: C=C[C]=CCC(N)=O + [H]; 429
C-H: C=[C]C=CCC(N)=O + [H]; 419
C-N: C=CC=CC[C]=O + [NH2]; 411
C-C: [CH]=CC=C + [CH2]C(N)=O; 409
C-H: C=CC=C[CH]C(N)=O + [H]; 326
C-C: [CH2]C=CC=C + N[C]=O; 279

C=CC=CCC1CC1

C-C: [CH]=C + [CH]=CCC1CC1; 486
C-H: [CH]=CC=CCC1CC1 + [H]; 467
C-H: C=CC=CCC1[CH]C1 + [H]; 455
C-H: C=CC=[C]CC1CC1 + [H]; 455
C-H: C=CC=CC[C]1CC1 + [H]; 447
C-H: C=C[C]=CCC1CC1 + [H]; 429
C-H: C=[C]C=CCC1CC1 + [H]; 424
C-C: [CH]=CC=C + [CH2]C1CC1; 414
C-C: [CH2]C=CC=C + [CH]1CC1; 329
C-H: C=CC=C[CH]C1CC1 + [H]; 329

C=CC=CCCC

C-C: [CH]=C + [CH]=CCCC; 486
C-H: [CH]=CC=CCCC + [H]; 467
C-H: C=CC=[C]CCC + [H]; 455
C-H: C=C[C]=CCCC + [H]; 428
C-C: [CH]=CC=C + [CH2]CC; 425
C-H: [CH2]CCC=CC=C + [H]; 424
C-H: C=[C]C=CCCC + [H]; 423
C-H: C=CC=CC[CH]C + [H]; 414
C-C: [CH2]CC=CC=C + [CH3]; 375
C-H: C=CC=C[CH]CC + [H]; 337
C-C: [CH2]C=CC=C + [CH2]C; 288

C=CC=CCNC(C)=O

C-C: [CH]=C + [CH]=CCNC(C)=O; 485
C-H: [CH]=CC=CCNC(C)=O + [H]; 468
C-H: C=CC=[C]CNC(C)=O + [H]; 462
N-H: C=CC=CC[N]C(C)=O + [H]; 452
C-H: C=C[C]=CCNC(C)=O + [H]; 428
C-H: C=[C]C=CCNC(C)=O + [H]; 426
C-H: [CH2]C(=O)NCC=CC=C + [H]; 412
C-N: C=CC=CC[NH] + C[C]=O; 405
C-C: [CH]=CC=C + [CH2]NC(C)=O; 398
C-C: C=CC=CCN[C]=O + [CH3]; 368
C-N: [CH2]C=CC=C + CC([NH])=O; 315
C-H: C=CC=C[CH]NC(C)=O + [H]; 314

C=CC=CCS

C-C: [CH]=C + [CH]=CCS; 487
C-H: [CH]=CC=CCS + [H]; 468
C-H: C=CC=[C]CS + [H]; 456
C-H: C=C[C]=CCS + [H]; 429
C-H: C=[C]C=CCS + [H]; 421
C-C: [CH]=CC=C + [CH2]S; 402
S-H: C=CC=CC[S] + [H]; 367
C-H: C=CC=C[CH]S + [H]; 327
C-S: [CH2]C=CC=C + [SH]; 231